Tautomeric equilibria, calculated (isolated molecules, 298.15 K, ±0.02 eV)

tautomer A: tautomer B, ΔH (A to B) (eV), ΔG (A to B) (eV), B at equilibrium (%)
- S=C1C=CN=C(c2ccccc2)C1: Sc1ccnc(-c2ccccc2)c1, -0.981, -0.978, >99
- S=c1cc[nH]c(-c2ccccc2)c1: Sc1ccnc(-c2ccccc2)c1, -0.280, -0.298, >99
- C=C(O)N1CCC(C(F)(F)F)CC1: CC(=O)N1CCC(C(F)(F)F)CC1, -1.031, -1.045, >99
- C=C(O)OC1CCCC(N(C)C)C1: CC(=O)OC1CCCC(N(C)C)C1, -1.177, -1.187, >99
- CC(=O)C=C(O)N(C)CCO: CC(=O)CC(=O)N(C)CCO, -0.121, -0.108, 99
- C=C(O)C=C(O)N(C)CCO: CC(=O)CC(=O)N(C)CCO, -1.275, -1.276, >99
- CC(O)=CC(=O)N(C)CCO: CC(=O)CC(=O)N(C)CCO, 0.077, 0.071, 6
- C=C(O)CC(=O)N(C)CCO: CC(=O)CC(=O)N(C)CCO, -0.470, -0.471, >99
- CSC(O)=CC=O: CSC(=O)CC=O, -0.119, -0.188, >99
- CSC(=O)C=CO: CSC(=O)CC=O, 0.151, 0.090, 3
- NC(F)=C(O)OCCc1ccccc1: NC(F)C(=O)OCCc1ccccc1, -1.293, -1.289, >99
- N=C(F)C(O)OCCc1ccccc1: NC(F)C(=O)OCCc1ccccc1, -0.775, -0.787, >99
- C=CC(N)OC(=C)O: C=CC(N)OC(C)=O, -1.235, -1.264, >99
- COCC(CC1CC1)=NO: COCC(CC1CC1)N=O, 0.757, 0.706, <1